A relaxed molecule: calculated positions (pm); atoms in the order of the SMILES, hydrogens last

atom x y z
O1 217.6 -208.1 -11.0
C2 143.4 -114.6 -0.6
N3 180.9 18.6 4.4
C4 76.9 107.7 23.3
O5 86.7 227.4 27.0
C6 -50.3 25.8 41.3
C7 -164.4 81.5 -40.3
F8 -134.0 67.7 -174.9
C9 -9.3 -116.7 5.0
Cl10 -67.8 -238.9 118.6
H11 276.8 48.2 -5.5
H12 -76.8 31.5 147.1
H13 -256.6 26.8 -21.0
H14 -177.8 187.3 -19.3
H15 -45.4 -144.2 -93.9

SMILES: O=C1NC(=O)[C@@H](CF)[C@@H]1Cl